**Electron affinities of radicals (computed, gas phase, 298.15 K, from a machine-learned potential, ±0.6 kcal/mol)**

radical: anion, electron affinity (kcal/mol)
COc1cc(C)c([S])c(OC(C)CCO)c1: COc1cc(C)c([S-])c(OC(C)CCO)c1, 54.6